Computed bonds broken and formed (isolated molecules, 298.15 K, bond dissociation enthalpies in kJ/mol, ±2 kJ/mol)

COCCCc1ccccc1 + hydrogen fluoride (F) -> FCCCc1ccccc1 + methanol (CO)
Broken: C-O in COCCCc1ccccc1 363.4, F-H in hydrogen fluoride (F) 570.3
Formed: C-F in FCCCc1ccccc1 475.6, O-H in methanol (CO) 438.1
ΔH = 933.7 - 913.7 = 20.0 kJ/mol